## Heats of reaction (calculated, gas phase, 298.15 K, machine-learned potential, ±3 kJ/mol)

reaction: type | reaction enthalpy (kJ/mol)
C=CCOP(C)(=O)OC + hydrogen chloride, Cl ⇌ COP(C)(=O)OCC(C)Cl: addition of hydrogen chloride to the C=C bond | -77
C=CCOP(C)(=O)OC + water, O ⇌ allyl alcohol, C=CCO + COP(C)(=O)O: hydrolysis of the phosphate | 8
C=CCOP(C)(=O)OC + bromine, BrBr ⇌ COP(C)(=O)OCC(Br)CBr: addition of bromine to the C=C bond | -124
C=CCOP(C)(=O)OC + hydrogen, [H][H] ⇌ CCCOP(C)(=O)OC: hydrogenation of the C=C bond | -133
CCCOP(C)(=O)OC + chlorine, ClCl ⇌ CCCOP(=O)(CCl)OC + hydrogen chloride, Cl: chlorination of a saturated carbon | -94
CCCOP(C)(=O)OC + water, O ⇌ CCCOP(C)(=O)O + methanol, CO: hydrolysis of the phosphate | 11
CCCOP(C)(=O)OC + chlorine, ClCl ⇌ CCC(Cl)OP(C)(=O)OC + hydrogen chloride, Cl: chlorination of a saturated carbon | -138
CCCOP(C)(=O)OC + methane, C ⇌ ethane, CC + CCOP(C)(=O)OC: exchange of groups with methane | 12
COCOP(C)(=O)OC + water, O ⇌ methanol, CO + COCOP(C)(=O)O: hydrolysis of the phosphate | 13
COCOP(C)(=O)OC + chlorine, ClCl ⇌ COCOP(=O)(CCl)OC + hydrogen chloride, Cl: chlorination of a saturated carbon | -89
COCOP(C)(=O)OC + water, O ⇌ COCO + COP(C)(=O)O: hydrolysis of the phosphate | 7
COCOP(C)(=O)OC + chlorine, ClCl ⇌ COCOP(C)(=O)OCCl + hydrogen chloride, Cl: chlorination of a saturated carbon | -117
COP(=O)(CBr)OC + water, O ⇌ methanol, CO + COP(=O)(O)CBr: hydrolysis of the phosphate | 12
COP(=O)(CBr)OC + ammonia, N ⇌ COP(=O)(CN)OC + hydrogen bromide, Br: exchange of bromine for amino | 14
COP(=O)(CBr)OC + chlorine, ClCl ⇌ COP(=O)(CBr)OCCl + hydrogen chloride, Cl: chlorination of a saturated carbon | -123
COP(=O)(CBr)OC + chlorine, ClCl ⇌ COP(=O)(OC)C(Cl)Br + hydrogen chloride, Cl: chlorination of a saturated carbon | -93